Computed bond lengths and angles (gas phase, atoms numbered as in the SMILES, hydrogens last)

**CC(=O)N[C@@]1(NN)CCCN1**

{"bond": "C1-C2", "length_angstrom": 1.509}
{"bond": "C2=O3", "length_angstrom": 1.222}
{"bond": "C2-N4", "length_angstrom": 1.359}
{"bond": "N4-C5", "length_angstrom": 1.456}
{"bond": "C5-N6", "length_angstrom": 1.466}
{"bond": "N6-N7", "length_angstrom": 1.424}
{"bond": "C5-C8", "length_angstrom": 1.531}
{"bond": "C8-C9", "length_angstrom": 1.524}
{"bond": "C9-C10", "length_angstrom": 1.523}
{"bond": "C10-N11", "length_angstrom": 1.472}
{"bond": "N11-C5", "length_angstrom": 1.464}

{"angle": "C1-C2-O3", "value_degrees": 121.7}
{"angle": "C1-C2-N4", "value_degrees": 115.4}
{"angle": "O3-C2-N4", "value_degrees": 122.9}
{"angle": "C2-N4-C5", "value_degrees": 124.7}
{"angle": "N4-C5-N6", "value_degrees": 104.2}
{"angle": "N4-C5-C8", "value_degrees": 114.4}
{"angle": "N4-C5-N11", "value_degrees": 111.2}
{"angle": "N6-C5-C8", "value_degrees": 108.7}
{"angle": "N6-C5-N11", "value_degrees": 112.8}
{"angle": "C8-C5-N11", "value_degrees": 105.7}
{"angle": "C5-N6-N7", "value_degrees": 114.4}
{"angle": "C5-C8-C9", "value_degrees": 102.9}
{"angle": "C8-C9-C10", "value_degrees": 101.6}
{"angle": "C9-C10-N11", "value_degrees": 103.8}

**CC(=O)N[C@@]1(NN)N[C@@H](S)[C@@H]([Si@](C)(CC(C)C)C[N+](=O)[O-])CS1**

{"bond": "C1-C2", "length_angstrom": 1.506}
{"bond": "C2=O3", "length_angstrom": 1.220}
{"bond": "C2-N4", "length_angstrom": 1.366}
{"bond": "N4-C5", "length_angstrom": 1.449}
{"bond": "C5-N6", "length_angstrom": 1.451}
{"bond": "N6-N7", "length_angstrom": 1.429}
{"bond": "C5-N8", "length_angstrom": 1.440}
{"bond": "N8-C9", "length_angstrom": 1.461}
{"bond": "C9-S10", "length_angstrom": 1.822}
{"bond": "C9-C11", "length_angstrom": 1.547}
{"bond": "C11-Si12", "length_angstrom": 1.895}
{"bond": "Si12-C13", "length_angstrom": 1.861}
{"bond": "Si12-C14", "length_angstrom": 1.873}
{"bond": "C14-C15", "length_angstrom": 1.536}
{"bond": "C15-C16", "length_angstrom": 1.525}
{"bond": "C15-C17", "length_angstrom": 1.524}
{"bond": "Si12-C18", "length_angstrom": 1.926}
{"bond": "C18-N19", "length_angstrom": 1.477}
{"bond": "N19=O20", "length_angstrom": 1.225}
{"bond": "N19-O21", "length_angstrom": 1.222}
{"bond": "C11-C22", "length_angstrom": 1.527}
{"bond": "C22-S23", "length_angstrom": 1.812}
{"bond": "S23-C5", "length_angstrom": 1.859}

{"angle": "C1-C2-O3", "value_degrees": 122.3}
{"angle": "C1-C2-N4", "value_degrees": 115.0}
{"angle": "O3-C2-N4", "value_degrees": 122.7}
{"angle": "C2-N4-C5", "value_degrees": 123.6}
{"angle": "N4-C5-N6", "value_degrees": 106.0}
{"angle": "N4-C5-N8", "value_degrees": 108.1}
{"angle": "N4-C5-S23", "value_degrees": 109.1}
{"angle": "N6-C5-N8", "value_degrees": 113.3}
{"angle": "N6-C5-S23", "value_degrees": 106.3}
{"angle": "N8-C5-S23", "value_degrees": 113.7}
{"angle": "C5-N6-N7", "value_degrees": 114.4}
{"angle": "C5-N8-C9", "value_degrees": 117.8}
{"angle": "N8-C9-S10", "value_degrees": 106.2}
{"angle": "N8-C9-C11", "value_degrees": 115.3}

**CC(=O)N[C@@]1(NN)N[C@H](S)[C@H]([Si@@](C)(CC(C)C)C[N+](=O)[O-])CS1**

{"bond": "C1-C2", "length_angstrom": 1.507}
{"bond": "C2=O3", "length_angstrom": 1.220}
{"bond": "C2-N4", "length_angstrom": 1.365}
{"bond": "N4-C5", "length_angstrom": 1.455}
{"bond": "C5-N6", "length_angstrom": 1.452}
{"bond": "N6-N7", "length_angstrom": 1.466}
{"bond": "C5-N8", "length_angstrom": 1.442}
{"bond": "N8-C9", "length_angstrom": 1.461}
{"bond": "C9-S10", "length_angstrom": 1.829}
{"bond": "C9-C11", "length_angstrom": 1.535}
{"bond": "C11-Si12", "length_angstrom": 1.894}
{"bond": "Si12-C13", "length_angstrom": 1.861}
{"bond": "Si12-C14", "length_angstrom": 1.874}
{"bond": "C14-C15", "length_angstrom": 1.536}
{"bond": "C15-C16", "length_angstrom": 1.524}
{"bond": "C15-C17", "length_angstrom": 1.524}
{"bond": "Si12-C18", "length_angstrom": 1.930}
{"bond": "C18-N19", "length_angstrom": 1.477}
{"bond": "N19=O20", "length_angstrom": 1.225}
{"bond": "N19-O21", "length_angstrom": 1.222}
{"bond": "C11-C22", "length_angstrom": 1.525}
{"bond": "C22-S23", "length_angstrom": 1.813}
{"bond": "S23-C5", "length_angstrom": 1.833}

{"angle": "C1-C2-O3", "value_degrees": 121.8}
{"angle": "C1-C2-N4", "value_degrees": 115.1}
{"angle": "O3-C2-N4", "value_degrees": 123.0}
{"angle": "C2-N4-C5", "value_degrees": 124.4}
{"angle": "N4-C5-N6", "value_degrees": 109.8}
{"angle": "N4-C5-N8", "value_degrees": 108.6}
{"angle": "N4-C5-S23", "value_degrees": 106.5}
{"angle": "N6-C5-N8", "value_degrees": 109.1}
{"angle": "N6-C5-S23", "value_degrees": 106.2}
{"angle": "N8-C5-S23", "value_degrees": 116.5}
{"angle": "C5-N6-N7", "value_degrees": 108.9}
{"angle": "C5-N8-C9", "value_degrees": 118.8}
{"angle": "N8-C9-S10", "value_degrees": 112.7}
{"angle": "N8-C9-C11", "value_degrees": 114.9}

**CC(=O)N[C@@]1(NO)C[C@@H]2C[C@@H](OC(F)(F)F)[C@@H](C)[C@@H]2[C@@H](S)S1**

{"bond": "C1-C2", "length_angstrom": 1.507}
{"bond": "C2=O3", "length_angstrom": 1.226}
{"bond": "C2-N4", "length_angstrom": 1.354}
{"bond": "N4-C5", "length_angstrom": 1.481}
{"bond": "C5-N6", "length_angstrom": 1.446}
{"bond": "N6-O7", "length_angstrom": 1.417}
{"bond": "C5-C8", "length_angstrom": 1.531}
{"bond": "C8-C9", "length_angstrom": 1.523}
{"bond": "C9-C10", "length_angstrom": 1.545}
{"bond": "C10-C11", "length_angstrom": 1.518}
{"bond": "C11-O12", "length_angstrom": 1.453}
{"bond": "O12-C13", "length_angstrom": 1.332}
{"bond": "C13-F14", "length_angstrom": 1.341}
{"bond": "C13-F15", "length_angstrom": 1.340}
{"bond": "C13-F16", "length_angstrom": 1.321}
{"bond": "C11-C17", "length_angstrom": 1.523}
{"bond": "C17-C18", "length_angstrom": 1.519}
{"bond": "C17-C19", "length_angstrom": 1.539}
{"bond": "C19-C20", "length_angstrom": 1.527}
{"bond": "C20-S21", "length_angstrom": 1.813}
{"bond": "C20-S22", "length_angstrom": 1.810}
{"bond": "S22-C5", "length_angstrom": 1.831}
{"bond": "C19-C9", "length_angstrom": 1.558}

{"angle": "C1-C2-O3", "value_degrees": 120.6}
{"angle": "C1-C2-N4", "value_degrees": 115.6}
{"angle": "O3-C2-N4", "value_degrees": 123.8}
{"angle": "C2-N4-C5", "value_degrees": 127.0}
{"angle": "N4-C5-N6", "value_degrees": 116.6}
{"angle": "N4-C5-C8", "value_degrees": 111.4}
{"angle": "N4-C5-S22", "value_degrees": 101.9}
{"angle": "N6-C5-C8", "value_degrees": 108.8}
{"angle": "N6-C5-S22", "value_degrees": 105.8}
{"angle": "C8-C5-S22", "value_degrees": 112.0}
{"angle": "C5-N6-O7", "value_degrees": 113.7}
{"angle": "C5-C8-C9", "value_degrees": 114.4}
{"angle": "C8-C9-C10", "value_degrees": 110.3}
{"angle": "C8-C9-C19", "value_degrees": 112.6}

**CC(=O)N[C@@]1(NO)C[C@@H]2C[C@@H](OC(F)(F)F)[C@@H](C)[C@@H]2[C@H](S)S1**

{"bond": "C1-C2", "length_angstrom": 1.507}
{"bond": "C2=O3", "length_angstrom": 1.222}
{"bond": "C2-N4", "length_angstrom": 1.362}
{"bond": "N4-C5", "length_angstrom": 1.467}
{"bond": "C5-N6", "length_angstrom": 1.455}
{"bond": "N6-O7", "length_angstrom": 1.436}
{"bond": "C5-C8", "length_angstrom": 1.535}
{"bond": "C8-C9", "length_angstrom": 1.525}
{"bond": "C9-C10", "length_angstrom": 1.534}
{"bond": "C10-C11", "length_angstrom": 1.512}
{"bond": "C11-O12", "length_angstrom": 1.457}
{"bond": "O12-C13", "length_angstrom": 1.330}
{"bond": "C13-F14", "length_angstrom": 1.341}
{"bond": "C13-F15", "length_angstrom": 1.342}
{"bond": "C13-F16", "length_angstrom": 1.323}
{"bond": "C11-C17", "length_angstrom": 1.526}
{"bond": "C17-C18", "length_angstrom": 1.520}
{"bond": "C17-C19", "length_angstrom": 1.547}
{"bond": "C19-C20", "length_angstrom": 1.529}
{"bond": "C20-S21", "length_angstrom": 1.813}
{"bond": "C20-S22", "length_angstrom": 1.814}
{"bond": "S22-C5", "length_angstrom": 1.829}
{"bond": "C19-C9", "length_angstrom": 1.560}

{"angle": "C1-C2-O3", "value_degrees": 122.0}
{"angle": "C1-C2-N4", "value_degrees": 115.7}
{"angle": "O3-C2-N4", "value_degrees": 122.3}
{"angle": "C2-N4-C5", "value_degrees": 121.8}
{"angle": "N4-C5-N6", "value_degrees": 112.4}
{"angle": "N4-C5-C8", "value_degrees": 110.7}
{"angle": "N4-C5-S22", "value_degrees": 106.4}
{"angle": "N6-C5-C8", "value_degrees": 107.6}
{"angle": "N6-C5-S22", "value_degrees": 107.3}
{"angle": "C8-C5-S22", "value_degrees": 112.4}
{"angle": "C5-N6-O7", "value_degrees": 107.5}
{"angle": "C5-C8-C9", "value_degrees": 116.8}
{"angle": "C8-C9-C10", "value_degrees": 116.0}
{"angle": "C8-C9-C19", "value_degrees": 115.1}

**CC(=O)N[C@@]1(NO)C[C@@H]2C[C@H](OC(F)(F)F)[C@@H](C)[C@H]2[C@H](S)S1**

{"bond": "C1-C2", "length_angstrom": 1.506}
{"bond": "C2=O3", "length_angstrom": 1.220}
{"bond": "C2-N4", "length_angstrom": 1.368}
{"bond": "N4-C5", "length_angstrom": 1.457}
{"bond": "C5-N6", "length_angstrom": 1.464}
{"bond": "N6-O7", "length_angstrom": 1.429}
{"bond": "C5-C8", "length_angstrom": 1.542}
{"bond": "C8-C9", "length_angstrom": 1.523}
{"bond": "C9-C10", "length_angstrom": 1.524}
{"bond": "C10-C11", "length_angstrom": 1.521}
{"bond": "C11-O12", "length_angstrom": 1.443}
{"bond": "O12-C13", "length_angstrom": 1.335}
{"bond": "C13-F14", "length_angstrom": 1.341}
{"bond": "C13-F15", "length_angstrom": 1.340}
{"bond": "C13-F16", "length_angstrom": 1.321}
{"bond": "C11-C17", "length_angstrom": 1.538}
{"bond": "C17-C18", "length_angstrom": 1.521}
{"bond": "C17-C19", "length_angstrom": 1.555}
{"bond": "C19-C20", "length_angstrom": 1.532}
{"bond": "C20-S21", "length_angstrom": 1.821}
{"bond": "C20-S22", "length_angstrom": 1.822}
{"bond": "S22-C5", "length_angstrom": 1.822}
{"bond": "C19-C9", "length_angstrom": 1.531}

{"angle": "C1-C2-O3", "value_degrees": 122.7}
{"angle": "C1-C2-N4", "value_degrees": 115.4}
{"angle": "O3-C2-N4", "value_degrees": 122.0}
{"angle": "C2-N4-C5", "value_degrees": 119.7}
{"angle": "N4-C5-N6", "value_degrees": 113.4}
{"angle": "N4-C5-C8", "value_degrees": 112.1}
{"angle": "N4-C5-S22", "value_degrees": 104.0}
{"angle": "N6-C5-C8", "value_degrees": 107.2}
{"angle": "N6-C5-S22", "value_degrees": 108.6}
{"angle": "C8-C5-S22", "value_degrees": 111.5}
{"angle": "C5-N6-O7", "value_degrees": 109.5}
{"angle": "C5-C8-C9", "value_degrees": 113.2}
{"angle": "C8-C9-C10", "value_degrees": 115.2}
{"angle": "C8-C9-C19", "value_degrees": 112.1}